**Conformers, calculated (isolated molecules, atoms numbered as in the SMILES, hydrogens last, from a machine-learned potential, ±0.4 kJ/mol)**

CCOC[C@H](OC)c1nnsc1Cl

| conformer | shape | relative energy (kJ/mol) |
| --- | --- | --- |
| 1 | C1-C2-O3-C4 178°; C2-O3-C4-C5 -177°; O3-C4-C5-O6 -178°; C4-C5-O6-C7 169°; C4-C5-C8-N9 51° | 0.0 |
| 2 | C1-C2-O3-C4 -175°; C2-O3-C4-C5 -89°; O3-C4-C5-O6 71°; C4-C5-O6-C7 170°; C4-C5-C8-N9 -91° | 2.1 |
| 3 | C1-C2-O3-C4 179°; C2-O3-C4-C5 -180°; O3-C4-C5-O6 69°; C4-C5-O6-C7 170°; C4-C5-C8-N9 -91° | 3.6 |
| 4 | C1-C2-O3-C4 -179°; C2-O3-C4-C5 180°; O3-C4-C5-O6 -69°; C4-C5-O6-C7 91°; C4-C5-C8-N9 13° | 5.4 |
| 5 | C1-C2-O3-C4 178°; C2-O3-C4-C5 94°; O3-C4-C5-O6 -67°; C4-C5-O6-C7 168°; C4-C5-C8-N9 -107° | 5.7 |

CCOC[C@H](c1cccc(NC(F)(F)F)c1)[C@@H]1CCCOC1

| conformer | shape | relative energy (kJ/mol) |
| --- | --- | --- |
| 1 | C1-C2-O3-C4 80°; C2-O3-C4-C5 -173°; O3-C4-C5-C6 75°; C4-C5-C6-C7 -65°; C9-C10-N11-C12 -152°; C5 on C17 equatorial | 0.0 |
| 2 | C1-C2-O3-C4 179°; C2-O3-C4-C5 179°; O3-C4-C5-C6 -176°; C4-C5-C6-C7 -50°; C9-C10-N11-C12 -158°; C5 on C17 equatorial | 0.5 |
| 3 | C1-C2-O3-C4 -74°; C2-O3-C4-C5 -175°; O3-C4-C5-C6 75°; C4-C5-C6-C7 -67°; C9-C10-N11-C12 -24°; C5 on C17 equatorial | 0.7 |
| 4 | C1-C2-O3-C4 -72°; C2-O3-C4-C5 -171°; O3-C4-C5-C6 76°; C4-C5-C6-C7 -60°; C9-C10-N11-C12 27°; C5 on C17 axial | 1.2 |
| 5 | C1-C2-O3-C4 -178°; C2-O3-C4-C5 180°; O3-C4-C5-C6 75°; C4-C5-C6-C7 -44°; C9-C10-N11-C12 -154°; C5 on C17 equatorial | 2.2 |

CCOC[C@H](c1cccnc1C(C)(C)C)[C@H]1CS[C@H]([Si](C)(C)C)C1

| conformer | shape | relative energy (kJ/mol) |
| --- | --- | --- |
| 1 | C1-C2-O3-C4 78°; C2-O3-C4-C5 175°; O3-C4-C5-C6 -152°; C4-C5-C6-C7 -74°; N10-C11-C12-C13 123° | 0.0 |
| 2 | C1-C2-O3-C4 -179°; C2-O3-C4-C5 -179°; O3-C4-C5-C6 -160°; C4-C5-C6-C7 -74°; N10-C11-C12-C13 -114° | 1.5 |
| 3 | C1-C2-O3-C4 79°; C2-O3-C4-C5 -176°; O3-C4-C5-C6 77°; C4-C5-C6-C7 -73°; N10-C11-C12-C13 -114° | 3.2 |
| 4 | C1-C2-O3-C4 179°; C2-O3-C4-C5 178°; O3-C4-C5-C6 -156°; C4-C5-C6-C7 -68°; N10-C11-C12-C13 45° | 4.6 |
| 5 | C1-C2-O3-C4 -97°; C2-O3-C4-C5 91°; O3-C4-C5-C6 -174°; C4-C5-C6-C7 -70°; N10-C11-C12-C13 -116° | 13.6 |

CCOC[C@H](c1cccnc1C(C)(C)C)[C@@H]1CS[C@H]([Si](C)(C)C)C1

| conformer | shape | relative energy (kJ/mol) |
| --- | --- | --- |
| 1 | C1-C2-O3-C4 -179°; C2-O3-C4-C5 -177°; O3-C4-C5-C6 74°; C4-C5-C6-C7 -73°; N10-C11-C12-C13 4° | 0.0 |
| 2 | C1-C2-O3-C4 177°; C2-O3-C4-C5 180°; O3-C4-C5-C6 -177°; C4-C5-C6-C7 -58°; N10-C11-C12-C13 -2° | 8.2 |
| 3 | C1-C2-O3-C4 -180°; C2-O3-C4-C5 179°; O3-C4-C5-C6 -177°; C4-C5-C6-C7 -61°; N10-C11-C12-C13 1° | 10.6 |
| 4 | C1-C2-O3-C4 179°; C2-O3-C4-C5 177°; O3-C4-C5-C6 -69°; C4-C5-C6-C7 -53°; N10-C11-C12-C13 -5° | 11.0 |

CCOC[C@H](c1cccnc1C(C)(C)C)[C@@H]1CS[C@@H]([Si](C)(C)C)C1

| conformer | shape | relative energy (kJ/mol) |
| --- | --- | --- |
| 1 | C1-C2-O3-C4 179°; C2-O3-C4-C5 178°; O3-C4-C5-C6 -161°; C4-C5-C6-C7 -73°; N10-C11-C12-C13 4° | 0.0 |
| 2 | C1-C2-O3-C4 76°; C2-O3-C4-C5 80°; O3-C4-C5-C6 -179°; C4-C5-C6-C7 -74°; N10-C11-C12-C13 5° | 7.6 |
| 3 | C1-C2-O3-C4 -179°; C2-O3-C4-C5 177°; O3-C4-C5-C6 -68°; C4-C5-C6-C7 -53°; N10-C11-C12-C13 -5° | 9.3 |
| 4 | C1-C2-O3-C4 70°; C2-O3-C4-C5 169°; O3-C4-C5-C6 -57°; C4-C5-C6-C7 -63°; N10-C11-C12-C13 118° | 10.0 |
| 5 | C1-C2-O3-C4 -80°; C2-O3-C4-C5 174°; O3-C4-C5-C6 -60°; C4-C5-C6-C7 -63°; N10-C11-C12-C13 -119° | 13.6 |

CCOC[C@](c1cnsn1)(C1CCSCC1)S(C)(=O)=O

| conformer | shape | relative energy (kJ/mol) |
| --- | --- | --- |
| 1 | C1-C2-O3-C4 179°; C2-O3-C4-C5 -160°; O3-C4-C5-C6 -58°; C4-C5-C6-C7 3°; C4-C5-C11-C12 -58°; C5 on C11 equatorial | 0.0 |
| 2 | C1-C2-O3-C4 179°; C2-O3-C4-C5 -175°; O3-C4-C5-C6 172°; C4-C5-C6-C7 178°; C4-C5-C11-C12 50°; C5 on C11 equatorial | 8.2 |
| 3 | C1-C2-O3-C4 180°; C2-O3-C4-C5 -179°; O3-C4-C5-C6 69°; C4-C5-C6-C7 54°; C4-C5-C11-C12 -41°; C5 on C11 equatorial | 12.6 |
| 4 | C1-C2-O3-C4 -174°; C2-O3-C4-C5 130°; O3-C4-C5-C6 166°; C4-C5-C6-C7 23°; C4-C5-C11-C12 -74°; C5 on C11 equatorial | 16.7 |
| 5 | C1-C2-O3-C4 69°; C2-O3-C4-C5 147°; O3-C4-C5-C6 167°; C4-C5-C6-C7 -175°; C4-C5-C11-C12 53°; C5 on C11 equatorial | 17.3 |